Calculated positions (Å), relaxed positions (Å), forces (eV/Å, ±0.009) and work on the way back, half of force times distance (eV), distorted molecules. Atoms in the order of the SMILES, hydrogens last

CC(=O)C[C@@H]1N[C@@H]1C(N)=O:

atom x y z x0 y0 z0 Fx Fy Fz work
C1 -0.636 -2.581 -1.101 -0.631 -2.606 -1.106 0.668 -1.883 -0.557 0.027
C2 0.106 -1.397 -0.701 0.124 -1.364 -0.717 1.763 2.800 -0.550 0.066
O3 0.760 -0.713 -1.501 0.770 -0.725 -1.520 -0.801 -1.115 0.801 -0.005
C4 0.015 -0.934 0.750 0.009 -0.942 0.735 0.111 -0.689 -0.099 0.003
C5 1.047 0.131 1.138 1.005 0.116 1.115 -1.962 -0.627 -0.590 0.053
N6 0.682 1.103 2.153 0.702 1.118 2.134 1.315 0.431 -0.408 0.020
C7 0.820 1.542 0.729 0.805 1.539 0.736 -0.353 -0.616 1.233 0.008
C8 -0.458 1.874 0.067 -0.463 1.892 0.029 -0.612 0.566 -1.432 0.034
N9 -0.282 2.458 -1.179 -0.295 2.492 -1.178 -0.707 -0.246 1.145 0.001
O10 -1.568 1.680 0.559 -1.560 1.674 0.516 0.925 0.097 -0.298 0.010
H11 -0.586 -2.760 -2.181 -0.595 -2.742 -2.181 -0.101 0.270 0.321 0.003
H12 -1.639 -2.548 -0.751 -1.666 -2.538 -0.770 -0.934 0.069 0.228 0.011
H13 -0.171 -3.461 -0.610 -0.186 -3.469 -0.610 -0.240 0.375 -0.155 0.000
H14 -1.033 -0.601 0.850 -1.011 -0.577 0.880 0.472 0.098 0.290 0.011
H15 0.139 -1.836 1.380 0.122 -1.821 1.373 -0.124 0.454 -0.046 0.005
H16 2.053 -0.230 1.112 2.035 -0.217 1.135 0.481 0.031 0.274 -0.001
H17 -0.307 1.062 2.349 -0.294 1.079 2.344 -0.366 -0.124 -0.106 -0.003
H18 1.682 2.132 0.490 1.670 2.137 0.490 0.138 0.284 0.011 0.000
H19 -1.097 2.582 -1.751 -1.118 2.584 -1.747 -0.086 -0.029 0.048 0.001
H20 0.587 2.365 -1.653 0.580 2.369 -1.655 0.414 -0.145 -0.108 -0.002

Sum of the work: 0.241 eV. Energy above the relaxed shape: 0.242 eV

CP(C)/C=C/C=C/O:

atom x y z x0 y0 z0 Fx Fy Fz work
C1 2.151 1.791 -0.742 2.151 1.791 -0.742 0.001 -0.010 0.000 0.000
P2 1.737 -0.001 -0.689 1.737 -0.001 -0.689 -0.016 0.013 0.001 0.000
C3 1.442 -0.255 -2.487 1.442 -0.255 -2.487 -0.004 -0.033 0.008 0.000
C4 0.021 0.109 -0.127 0.021 0.109 -0.127 0.024 -0.004 -0.016 0.000
C5 -0.436 -0.621 0.905 -0.436 -0.621 0.905 -0.102 0.113 -0.087 0.000
C6 -1.796 -0.587 1.403 -1.796 -0.587 1.403 -1.562 1.498 -1.143 0.000
C7 -2.185 -1.343 2.437 -2.185 -1.343 2.437 -0.157 0.066 -0.010 0.000
O8 -3.428 -1.385 2.976 -3.428 -1.385 2.976 -0.007 0.007 -0.002 0.000
H9 1.396 2.367 -1.279 1.396 2.367 -1.279 -0.002 -0.002 -0.003 0.000
H10 2.236 2.177 0.272 2.236 2.177 0.272 0.005 -0.001 0.005 0.000
H11 3.113 1.922 -1.239 3.113 1.922 -1.239 -0.004 0.004 0.002 0.000
H12 0.738 0.475 -2.890 0.738 0.475 -2.890 -0.007 0.016 -0.006 0.000
H13 2.387 -0.168 -3.023 2.387 -0.168 -3.023 0.008 0.005 -0.005 0.000
H14 1.047 -1.256 -2.653 1.047 -1.256 -2.653 0.007 0.007 0.002 0.000
H15 -0.662 0.783 -0.644 -0.662 0.783 -0.644 0.003 -0.010 0.019 0.000
H16 0.251 -1.290 1.413 0.251 -1.290 1.413 -0.004 -0.014 0.018 0.000
H17 -2.578 0.137 0.865 -2.507 0.071 0.914 1.769 -1.649 1.235 0.147
H18 -1.508 -2.011 2.950 -1.508 -2.011 2.950 0.015 0.010 -0.020 0.000
H19 -3.998 -0.777 2.497 -3.998 -0.777 2.497 0.031 -0.016 0.003 0.000

Sum of the work: 0.147 eV. Energy above the relaxed shape: 0.163 eV